Calculated positions (bohr), relaxed positions (bohr), forces (hartree/bohr, ±0.00018) and work on the way back, half of force times distance (hartree), distorted molecules. Atoms in the order of the SMILES, hydrogens last

**C/C(=C/CC(=O)O)C(C)C**

atom x y z x0 y0 z0 Fx Fy Fz work
C1 -2.621 2.636 1.895 -2.648 2.754 1.823 -0.0744 0.0740 -0.0182 0.0060
C2 -0.576 1.366 0.540 -0.521 1.253 0.691 -0.1128 -0.1173 0.1212 0.0127
C3 1.302 2.357 -0.371 1.237 2.423 -0.703 0.1487 0.0615 -0.1164 0.0165
C4 3.688 1.472 -1.907 3.472 1.159 -1.950 -0.2852 -0.3299 0.0883 0.0805
C5 2.585 0.155 -4.394 2.719 0.136 -4.495 0.0819 0.1088 0.0402 0.0024
O6 2.261 -1.924 -4.858 2.239 -2.038 -4.962 -0.0438 -0.1161 0.0000 0.0071
O7 2.957 1.805 -6.235 2.555 1.982 -6.248 0.0036 0.0548 0.0024 0.0041
C8 -0.521 -1.479 1.311 -0.475 -1.554 1.218 -0.0685 -0.0018 -0.0632 0.0014
C9 0.295 -1.882 3.803 0.348 -2.074 3.941 0.0192 -0.0646 0.1084 0.0142
C10 -3.108 -3.130 0.497 -3.030 -2.787 0.680 0.0198 0.0627 0.1642 0.0265
H11 -2.536 4.889 1.779 -2.381 4.767 1.500 0.0019 -0.0457 -0.0049 0.0036
H12 -4.572 2.131 0.761 -4.459 2.209 1.003 0.0420 0.0115 0.0382 0.0074
H13 -2.835 2.411 4.030 -2.790 2.440 3.856 0.0052 -0.0134 -0.0334 0.0028
H14 1.069 4.099 -1.191 1.060 4.437 -1.021 -0.0102 0.0612 0.0061 0.0109
H15 4.283 -0.394 -1.047 4.185 -0.411 -0.837 0.0150 0.0304 0.0005 -0.0009
H16 4.772 2.591 -2.250 4.983 2.531 -2.209 0.2263 0.2356 -0.0675 0.0154
H17 1.844 1.404 -7.523 1.974 1.180 -7.779 -0.0187 -0.0127 -0.0407 0.0054
H18 0.809 -2.067 0.060 0.893 -2.431 -0.046 0.0430 -0.0334 -0.0352 0.0098
H19 -1.135 -1.383 5.327 -0.981 -1.259 5.289 0.0188 0.0005 -0.0188 0.0018
H20 2.153 -1.124 4.259 2.209 -1.279 4.320 -0.0030 0.0141 -0.0007 -0.0012
H21 0.768 -4.048 4.329 0.427 -4.102 4.290 -0.0180 0.0403 -0.0193 0.0024
H22 -3.114 -5.116 1.009 -2.880 -4.829 0.881 0.0002 0.0038 -0.0158 0.0016
H23 -4.824 -1.924 2.215 -4.472 -2.130 1.995 0.0460 -0.0442 -0.0420 0.0173
H24 -3.765 -2.133 -0.915 -3.663 -2.378 -1.238 -0.0369 0.0200 -0.0935 0.0108

Sum of the work: 0.2586 hartree. Energy above the relaxed shape: 0.2668 hartree

**CSC[C@](O)(F)C#N**

atom x y z x0 y0 z0 Fx Fy Fz work
C1 -3.356 -0.559 -2.546 -3.356 -0.559 -2.546 0.0004 0.0006 0.0001 0.0000
S2 -0.025 -1.071 -3.072 -0.025 -1.071 -3.072 -0.0005 0.0014 -0.0016 0.0000
C3 1.349 0.984 -0.740 1.349 0.984 -0.740 -0.0002 0.0018 0.0003 0.0000
C4 1.242 -0.134 1.925 1.242 -0.134 1.925 -0.0037 -0.0167 -0.0122 0.0000
O5 1.961 -2.652 1.921 2.008 -2.587 2.044 0.0327 0.0561 0.0917 0.0082
F6 -1.227 0.079 2.779 -1.227 0.079 2.779 0.0032 -0.0005 0.0009 0.0000
C7 2.826 1.376 3.669 2.826 1.376 3.669 0.0008 -0.0078 -0.0003 0.0000
N8 4.076 2.656 4.919 4.076 2.656 4.919 -0.0003 0.0005 -0.0002 0.0000
H9 -3.964 -1.319 -0.743 -3.964 -1.319 -0.743 -0.0001 -0.0001 0.0001 0.0000
H10 -3.775 1.451 -2.648 -3.775 1.451 -2.648 -0.0002 -0.0003 -0.0001 0.0000
H11 -4.323 -1.528 -4.076 -4.323 -1.528 -4.076 -0.0003 -0.0001 -0.0002 0.0000
H12 0.440 2.828 -0.751 0.440 2.828 -0.751 0.0000 0.0003 -0.0003 0.0000
H13 3.324 1.212 -1.268 3.324 1.212 -1.268 0.0000 0.0000 0.0000 0.0000
H14 1.408 -3.392 0.508 1.408 -3.392 0.508 -0.0319 -0.0352 -0.0783 0.0000

Sum of the work: 0.0082 hartree. Energy above the relaxed shape: 0.0076 hartree

**CC(=O)OCCC1CC1**

atom x y z x0 y0 z0 Fx Fy Fz work
C1 2.053 -0.386 6.586 2.140 -0.489 6.819 0.0482 -0.0833 0.2912 0.0403
C2 1.787 0.449 4.377 1.774 0.351 4.136 -0.0355 0.0998 -0.3092 0.0326
O3 1.040 2.584 3.498 1.165 2.445 3.485 0.0315 -0.0882 0.0409 0.0078
O4 2.439 -1.705 2.551 2.212 -1.561 2.521 -0.0282 0.0653 0.0001 0.0079
C5 1.818 -0.959 -0.358 1.878 -0.968 -0.111 0.0170 0.0383 0.1194 0.0151
C6 -0.902 -0.931 -0.784 -0.878 -1.094 -0.874 0.0888 -0.1621 -0.0864 0.0182
C7 -0.986 -0.602 -3.461 -1.190 -0.551 -3.648 -0.0505 0.0280 -0.1316 0.0182
C8 -1.124 2.001 -4.484 -1.211 2.155 -4.513 0.0038 0.0266 -0.0250 0.0022
C9 -3.598 0.659 -4.686 -3.601 0.616 -4.576 -0.0013 -0.0040 0.0660 0.0037
H10 4.079 -1.498 7.048 4.002 -1.332 7.042 -0.0552 0.0326 -0.0179 0.0049
H11 0.579 -1.875 7.091 0.744 -1.927 7.278 0.0185 0.0171 -0.0102 0.0001
H12 1.780 1.206 8.163 1.926 1.118 8.070 0.0088 -0.0343 -0.0361 0.0038
H13 2.622 0.915 -0.443 2.650 0.900 -0.487 0.0015 0.0051 -0.0074 0.0001
H14 3.028 -2.261 -1.093 2.986 -2.385 -1.107 0.0190 -0.0387 -0.0358 0.0023
H15 -1.884 0.110 0.223 -1.935 0.300 0.217 -0.0873 0.1117 0.0908 0.0126
H16 -1.623 -2.861 -0.598 -1.631 -2.959 -0.410 0.0004 -0.0015 0.0149 0.0015
H17 -0.159 -1.750 -5.093 -0.300 -1.893 -4.910 -0.0068 -0.0033 0.0450 0.0048
H18 -0.776 3.431 -3.097 -1.049 3.590 -3.068 -0.0112 0.0109 0.0071 0.0025
H19 -0.307 2.622 -6.295 -0.325 2.613 -6.290 0.0039 -0.0136 0.0100 0.0001
H20 -4.570 -0.013 -6.356 -4.315 0.036 -6.395 0.0151 0.0009 -0.0038 0.0020
H21 -5.002 1.127 -3.128 -5.032 1.037 -3.183 0.0197 -0.0071 -0.0219 0.0006

Sum of the work: 0.1813 hartree. Energy above the relaxed shape: 0.1760 hartree